# Effects of one substituent (computed, gas phase, 298.15 K, ±2 kJ/mol)

## Bond dissociation enthalpy

substituent: molecule, product, bond dissociation enthalpy (kJ/mol)
- vinyl: C=CCNC(=O)OCBr, [CH2]C=C + [NH]C(=O)OCBr, 339.7
- ethynyl: C#CCNC(=O)OCBr, C#C[CH2] + [NH]C(=O)OCBr, 351.6
- phenyl: O=C(NCc1ccccc1)OCBr, [NH]C(=O)OCBr + [CH2]c1ccccc1, 358.3
- cyano: N#CCNC(=O)OCBr, [CH2]C#N + [NH]C(=O)OCBr, 361.2
- formyl: O=CCNC(=O)OCBr, [CH2]C=O + [NH]C(=O)OCBr, 376.2
- acetyl: CC(=O)CNC(=O)OCBr, [CH2]C(C)=O + [NH]C(=O)OCBr, 383.1
- methylthio: CSCNC(=O)OCBr, [CH2]SC + [NH]C(=O)OCBr, 383.4
- mercapto: O=C(NCS)OCBr, [NH]C(=O)OCBr + [CH2]S, 385.9
- dimethylamino: CN(C)CNC(=O)OCBr, [CH2]N(C)C + [NH]C(=O)OCBr, 387.7
- carboxy: O=C(O)CNC(=O)OCBr, [CH2]C(=O)O + [NH]C(=O)OCBr, 388.6
- methoxycarbonyl: COC(=O)CNC(=O)OCBr, [CH2]C(=O)OC + [NH]C(=O)OCBr, 390.2
- H: CNC(=O)OCBr, [CH3] + [NH]C(=O)OCBr, 395.6
- amino: NCNC(=O)OCBr, [CH2]N + [NH]C(=O)OCBr, 396.8
- carbamoyl: NC(=O)CNC(=O)OCBr, [CH2]C(N)=O + [NH]C(=O)OCBr, 399.3
- acetamido: CC(=O)NCNC(=O)OCBr, [CH2]NC(C)=O + [NH]C(=O)OCBr, 401.6
- cyclopropyl: O=C(NCC1CC1)OCBr, [NH]C(=O)OCBr + [CH2]C1CC1, 401.8
- methyl: CCNC(=O)OCBr, [CH2]C + [NH]C(=O)OCBr, 403.1
- trifluoromethyl: O=C(NCC(F)(F)F)OCBr, [NH]C(=O)OCBr + [CH2]C(F)(F)F, 403.6
- chloro: O=C(NCCl)OCBr, [NH]C(=O)OCBr + [CH2]Cl, 404.3
- ethyl: CCCNC(=O)OCBr, [CH2]CC + [NH]C(=O)OCBr, 406.1
- bromo: O=C(NCBr)OCBr, [NH]C(=O)OCBr + [CH2]Br, 408.6
- aminomethyl: NCCNC(=O)OCBr, [CH2]CN + [NH]C(=O)OCBr, 409.9
- nitro: O=C(NC[N+](=O)[O-])OCBr, [NH]C(=O)OCBr + [CH2][N+](=O)[O-], 411.2
- methoxy: COCNC(=O)OCBr, [CH2]OC + [NH]C(=O)OCBr, 413.7
- isopropyl: CC(C)CNC(=O)OCBr, [CH2]C(C)C + [NH]C(=O)OCBr, 414.5
- hydroxymethyl: O=C(NCCO)OCBr, [NH]C(=O)OCBr + [CH2]CO, 415.9
- hydroxy: O=C(NCO)OCBr, [NH]C(=O)OCBr + [CH2]O, 417.4
- tert-butyl: CC(C)(C)CNC(=O)OCBr, [CH2]C(C)(C)C + [NH]C(=O)OCBr, 417.6
- benzyl: O=C(NCCc1ccccc1)OCBr, [NH]C(=O)OCBr + [CH2]Cc1ccccc1, 417.9
- methylsulfonyl: CS(=O)(=O)CNC(=O)OCBr, [CH2]S(C)(=O)=O + [NH]C(=O)OCBr, 422.6
- fluoro: O=C(NCF)OCBr, [NH]C(=O)OCBr + [CH2]F, 431.7

## Deprotonation enthalpy

substituent: molecule, product, deprotonation enthalpy (kJ/mol)
- carboxy: O=C(O)CCCCCC(=O)O, O=C(O)[CH-]CCCCC(=O)O, 1471.2
- acetamido: CC(=O)NCCCCCC(=O)O, CC(=O)NCCCC[CH-]C(=O)O, 1481.8
- methylsulfonyl: CS(=O)(=O)CCCCCC(=O)O, CS(=O)(=O)CCCC[CH-]C(=O)O, 1488.0
- hydroxymethyl: O=C(O)CCCCCCO, O=C(O)[CH-]CCCCCO, 1489.4
- hydroxy: O=C(O)CCCCCO, O=C(O)[CH-]CCCCO, 1490.2
- nitro: O=C(O)CCCCC[N+](=O)[O-], O=C(O)[CH-]CCCC[N+](=O)[O-], 1492.6
- carbamoyl: NC(=O)CCCCCC(=O)O, NC(=O)CCCC[CH-]C(=O)O, 1496.4
- formyl: O=CCCCCCC(=O)O, O=CCCCC[CH-]C(=O)O, 1501.5
- chloro: O=C(O)CCCCCCl, O=C(O)[CH-]CCCCCl, 1508.0
- cyano: N#CCCCCCC(=O)O, N#CCCCC[CH-]C(=O)O, 1510.4
- acetyl: CC(=O)CCCCCC(=O)O, CC(=O)CCCC[CH-]C(=O)O, 1516.6
- methylthio: CSCCCCCC(=O)O, CSCCCC[CH-]C(=O)O, 1517.7
- trifluoromethyl: O=C(O)CCCCCC(F)(F)F, O=C(O)[CH-]CCCCC(F)(F)F, 1520.1
- acetoxy: CC(=O)OCCCCCC(=O)O, CC(=O)OCCCC[CH-]C(=O)O, 1520.4
- bromo: O=C(O)CCCCCBr, O=C(O)[CH-]CCCCBr, 1520.9
- benzyl: O=C(O)CCCCCCc1ccccc1, O=C(O)[CH-]CCCCCc1ccccc1, 1522.5
- fluoro: O=C(O)CCCCCF, O=C(O)[CH-]CCCCF, 1523.4
- phenyl: O=C(O)CCCCCc1ccccc1, O=C(O)[CH-]CCCCc1ccccc1, 1523.6
- mercapto: O=C(O)CCCCCS, O=C(O)[CH-]CCCCS, 1527.8
- methoxycarbonyl: COC(=O)CCCCCC(=O)O, COC(=O)CCCC[CH-]C(=O)O, 1528.6
- amino: NCCCCCC(=O)O, NCCCC[CH-]C(=O)O, 1528.7
- dimethylamino: CN(C)CCCCCC(=O)O, CN(C)CCCC[CH-]C(=O)O, 1529.3
- isopropyl: CC(C)CCCCCC(=O)O, CC(C)CCCC[CH-]C(=O)O, 1531.7
- ethynyl: C#CCCCCCC(=O)O, C#CCCCC[CH-]C(=O)O, 1531.8
- aminomethyl: NCCCCCCC(=O)O, NCCCCC[CH-]C(=O)O, 1534.1
- cyclopropyl: O=C(O)CCCCCC1CC1, O=C(O)[CH-]CCCCC1CC1, 1534.3
- H: CCCCCC(=O)O, CCCC[CH-]C(=O)O, 1536.9
- vinyl: C=CCCCCCC(=O)O, C=CCCCC[CH-]C(=O)O, 1539.0
- methoxy: COCCCCCC(=O)O, COCCCC[CH-]C(=O)O, 1540.5
- methyl: CCCCCCC(=O)O, CCCCC[CH-]C(=O)O, 1540.7
- ethyl: CCCCCCCC(=O)O, CCCCCC[CH-]C(=O)O, 1540.7
- tert-butyl: CC(C)(C)CCCCCC(=O)O, CC(C)(C)CCCC[CH-]C(=O)O, 1541.2

## Proton affinity

substituent: molecule, product, proton affinity (kJ/mol)
- cyano: C#Cc1cccc(C(=O)CC#N)c1, C#Cc1cccc(C(=[OH+])CC#N)c1, 819.3
- hydroxy: C#Cc1cccc(C(=O)CO)c1, C#Cc1cccc(C(=[OH+])CO)c1, 821.1
- trifluoromethyl: C#Cc1cccc(C(=O)CC(F)(F)F)c1, C#Cc1cccc(C(=[OH+])CC(F)(F)F)c1, 827.0
- nitro: C#Cc1cccc(C(=O)C[N+](=O)[O-])c1, C#Cc1cccc(C(=[OH+])C[N+](=O)[O-])c1, 833.2
- mercapto: C#Cc1cccc(C(=O)CS)c1, C#Cc1cccc(C(=[OH+])CS)c1, 841.5
- methoxy: C#Cc1cccc(C(=O)COC)c1, C#Cc1cccc(C(=[OH+])COC)c1, 845.0
- fluoro: C#Cc1cccc(C(=O)CF)c1, C#Cc1cccc(C(=[OH+])CF)c1, 847.3
- bromo: C#Cc1cccc(C(=O)CBr)c1, C#Cc1cccc(C(=[OH+])CBr)c1, 847.9
- chloro: C#Cc1cccc(C(=O)CCl)c1, C#Cc1cccc(C(=[OH+])CCl)c1, 848.6
- hydroxymethyl: C#Cc1cccc(C(=O)CCO)c1, C#Cc1cccc(C(=[OH+])CCO)c1, 850.6
- H: C#Cc1cccc(C(C)=O)c1, C#Cc1cccc(C(C)=[OH+])c1, 850.8
- methylsulfonyl: C#Cc1cccc(C(=O)CS(C)(=O)=O)c1, C#Cc1cccc(C(=[OH+])CS(C)(=O)=O)c1, 855.8
- methyl: C#Cc1cccc(C(=O)CC)c1, C#Cc1cccc(C(=[OH+])CC)c1, 860.5
- ethyl: C#Cc1cccc(C(=O)CCC)c1, C#Cc1cccc(C(=[OH+])CCC)c1, 862.1
- ethynyl: C#CCC(=O)c1cccc(C#C)c1, C#CCC(=[OH+])c1cccc(C#C)c1, 865.8
- isopropyl: C#Cc1cccc(C(=O)CC(C)C)c1, C#Cc1cccc(C(=[OH+])CC(C)C)c1, 865.8
- vinyl: C#Cc1cccc(C(=O)CC=C)c1, C#Cc1cccc(C(=[OH+])CC=C)c1, 873.0
- acetoxy: C#Cc1cccc(C(=O)COC(C)=O)c1, C#Cc1cccc(C(=[OH+])COC(C)=O)c1, 873.2
- tert-butyl: C#Cc1cccc(C(=O)CC(C)(C)C)c1, C#Cc1cccc(C(=[OH+])CC(C)(C)C)c1, 873.9
- formyl: C#Cc1cccc(C(=O)CC=O)c1, C#Cc1cccc(C(=[OH+])CC=O)c1, 874.8
- methylthio: C#Cc1cccc(C(=O)CSC)c1, C#Cc1cccc(C(=[OH+])CSC)c1, 877.8
- carboxy: C#Cc1cccc(C(=O)CC(=O)O)c1, C#Cc1cccc(C(=[OH+])CC(=O)O)c1, 882.8
- cyclopropyl: C#Cc1cccc(C(=O)CC2CC2)c1, C#Cc1cccc(C(=[OH+])CC2CC2)c1, 883.0
- benzyl: C#Cc1cccc(C(=O)CCc2ccccc2)c1, C#Cc1cccc(C(=[OH+])CCc2ccccc2)c1, 883.3
- phenyl: C#Cc1cccc(C(=O)Cc2ccccc2)c1, C#Cc1cccc(C(=[OH+])Cc2ccccc2)c1, 884.2
- acetyl: C#Cc1cccc(C(=O)CC(C)=O)c1, C#Cc1cccc(C(=[OH+])CC(C)=O)c1, 893.3
- methoxycarbonyl: C#Cc1cccc(C(=O)CC(=O)OC)c1, C#Cc1cccc(C(=[OH+])CC(=O)OC)c1, 899.5
- amino: C#Cc1cccc(C(=O)CN)c1, C#Cc1cccc(C(=[OH+])CN)c1, 904.9